Calculated conformers (gas phase, atoms numbered as in the SMILES, hydrogens last, ±0.1 kcal/mol):

CO[C@@]1(Cl)CN(C(F)F)C[C@@H](C(F)(F)F)[C@@H]1OC(F)(F)F:

conformer	shape	energy above the lowest (kcal/mol)
1	C1-O2-C3-Cl4 -76°; C5-N6-C7-F8 170°; C10-C11-C12-F13 -75°; C11-C16-O17-C18 106°; C16-O17-C18-F19 -59°; O2 on C3 axial; Cl4 on C3 equatorial; C7 on N6 equatorial; C12 on C11 axial; O17 on C16 axial	0.00
2	C1-O2-C3-Cl4 -77°; C5-N6-C7-F8 59°; C10-C11-C12-F13 45°; C11-C16-O17-C18 106°; C16-O17-C18-F19 -59°; O2 on C3 axial; Cl4 on C3 equatorial; C7 on N6 equatorial; C12 on C11 axial; O17 on C16 axial	2.08
3	C1-O2-C3-Cl4 57°; C5-N6-C7-F8 -60°; C10-C11-C12-F13 174°; C11-C16-O17-C18 105°; C16-O17-C18-F19 -59°; O2 on C3 axial; Cl4 on C3 equatorial; C7 on N6 equatorial; C12 on C11 axial; O17 on C16 axial	2.27
4	C1-O2-C3-Cl4 34°; C5-N6-C7-F8 140°; C10-C11-C12-F13 -174°; C11-C16-O17-C18 121°; C16-O17-C18-F19 -180°; O2 on C3 equatorial; Cl4 on C3 axial; C7 on N6 axial; C12 on C11 equatorial; O17 on C16 equatorial	2.91
5	C1-O2-C3-Cl4 -70°; C5-N6-C7-F8 -167°; C10-C11-C12-F13 -175°; C11-C16-O17-C18 103°; C16-O17-C18-F19 178°	4.05

CO[C@@]1(Cl)CN(C(F)F)C[C@H](C(F)(F)F)[C@@H]1OC(F)(F)F:

conformer	shape	energy above the lowest (kcal/mol)
1	C1-O2-C3-Cl4 -72°; C5-N6-C7-F8 61°; C10-C11-C12-F13 -55°; C11-C16-O17-C18 120°; C16-O17-C18-F19 180°; O2 on C3 axial; Cl4 on C3 equatorial; C7 on N6 equatorial; C12 on C11 equatorial; O17 on C16 axial	0.00
2	C1-O2-C3-Cl4 -71°; C5-N6-C7-F8 -73°; C10-C11-C12-F13 65°; C11-C16-O17-C18 121°; C16-O17-C18-F19 -60°; O2 on C3 axial; Cl4 on C3 equatorial; C7 on N6 equatorial; C12 on C11 equatorial; O17 on C16 axial	0.67
3	C1-O2-C3-Cl4 -72°; C5-N6-C7-F8 59°; C10-C11-C12-F13 -177°; C11-C16-O17-C18 121°; C16-O17-C18-F19 -61°; O2 on C3 axial; Cl4 on C3 equatorial; C7 on N6 equatorial; C12 on C11 equatorial; O17 on C16 axial	2.32
4	C1-O2-C3-Cl4 64°; C5-N6-C7-F8 60°; C10-C11-C12-F13 -55°; C11-C16-O17-C18 120°; C16-O17-C18-F19 -55°; O2 on C3 axial; Cl4 on C3 equatorial; C7 on N6 equatorial; C12 on C11 equatorial; O17 on C16 axial	2.65
5	C1-O2-C3-Cl4 64°; C5-N6-C7-F8 176°; C10-C11-C12-F13 -54°; C11-C16-O17-C18 121°; C16-O17-C18-F19 179°; O2 on C3 axial; Cl4 on C3 equatorial; C7 on N6 equatorial; C12 on C11 equatorial; O17 on C16 axial	5.07